Isomers of C14H16O3 (calculated, isolated molecules, 298.15 K, machine-learned potential, ±0.7 kcal/mol)

| isomer | enthalpy above the lowest of these (kcal/mol) |
| --- | --- |
| CC(=O)C[C@H]1C(=O)OC[C@H]1c1ccc(C)cc1 | 0.0 |
| COC(=O)[C@H]1CCC(=O)[C@H](c2ccccc2)C1 | 5.1 |
| O[C@H](CCc1ccccc1)[C@H](O)c1ccco1 | 29.7 |